Computed positions (Å), a relaxed molecule. Atoms in no particular order

24
C7H13NO3
H 2.352 1.065 0.508
H -2.011 2.046 2.364
H -0.451 0.299 -2.172
H 0.171 1.211 -0.270
H -2.499 2.050 0.146
H -0.264 0.311 2.456
N 0.480 0.684 0.541
C 0.936 -0.644 0.120
H 0.855 -0.746 -2.726
H -0.445 2.741 1.925
H -1.338 -2.926 -1.157
C 0.018 -1.341 -0.852
O -1.689 2.517 0.361
O 3.017 0.555 0.005
H -0.823 -1.295 -2.819
H 1.017 -1.255 1.024
H -1.417 -0.046 1.163
O 2.876 -1.367 -1.116
C -0.109 -0.737 -2.218
C -1.217 2.039 1.615
C -0.661 -2.426 -0.477
C -0.631 0.651 1.485
C 2.370 -0.535 -0.416
H -0.539 -2.853 0.510

Bonds of each atom but hydrogen, with their lengths:
N7: H4 1.015, C8 1.466, C22 1.458
C8: N7 1.466, C12 1.508, H16 1.094, C23 1.535
C12: C8 1.508, C19 1.499, C21 1.334
O13: H5 0.959, C20 1.423
O14: H1 0.977, C23 1.336
O18: C23 1.199
C19: H3 1.092, H9 1.090, C12 1.499, H15 1.087
C20: H2 1.092, H10 1.089, O13 1.423, C22 1.512
C21: H11 1.082, C12 1.334, H24 1.082
C22: H6 1.092, N7 1.458, H17 1.099, C20 1.512
C23: C8 1.535, O14 1.336, O18 1.199

Double bonds: C12=C21, O18=C23

SMILES: C=C(C)[C@H](NCCO)C(=O)O

Atoms in the order of the SMILES: C21, C12, C19, C8, N7, C22, C20, O13, C23, O18, O14